## Calculated conformers of CC(C)c1cc(CF)on1 (isolated molecules, atoms numbered as in the SMILES, hydrogens last, machine-learned potential, ±0.1 kcal/mol)

{"conformer": "1", "shape": "C1-C2-C4-C5 63°; C5-C6-C7-F8 -3°", "relative_energy_kcal_per_mol": 0.00}
{"conformer": "2", "shape": "C1-C2-C4-C5 -119°; C5-C6-C7-F8 0°", "relative_energy_kcal_per_mol": 1.10}